# Deprotonation enthalpies (calculated, gas phase, 298.15 K, machine-learned potential, ±0.03 eV)

## O=C(O)Cc1cccc([N+](=O)[O-])c1

ion formed: atom, deprotonation enthalpy (eV)
O=C([O-])Cc1cccc([N+](=O)[O-])c1: O, 14.424
O=C(O)[CH-]c1cccc([N+](=O)[O-])c1: C, 14.651

## O=C(O)c1cccc(-c2ccccc2)c1

O=C([O-])c1cccc(-c2ccccc2)c1: O, 14.667

## O=C(O)c1cccc(-c2ccncc2)c1

O=C([O-])c1cccc(-c2ccncc2)c1: O, 14.519

## O=C(O)c1cccc(CCl)c1

O=C([O-])c1cccc(CCl)c1: O, 14.591

## O=C(O)c1cccc(Cc2ccccc2)c1

O=C([O-])c1cccc(Cc2ccccc2)c1: O, 14.701

## O=C(O)c1cccc(Cl)c1

O=C([O-])c1cccc(Cl)c1: O, 14.534